# Conformers (computed, gas phase, atoms numbered as in the SMILES, hydrogens last, machine-learned potential, ±0.4 kJ/mol)

## CSC[C@@H](C)CCN

conformer	shape	ΔE (kJ/mol)
1	C1-S2-C3-C4 179°; S2-C3-C4-C5 -67°; C3-C4-C6-C7 52°; C4-C6-C7-N8 55°; C6-C7-N8-H22 64°	0.00
2	C1-S2-C3-C4 -71°; S2-C3-C4-C5 171°; C3-C4-C6-C7 172°; C4-C6-C7-N8 -177°; C6-C7-N8-H22 63°	1.08
3	C1-S2-C3-C4 -75°; S2-C3-C4-C5 150°; C3-C4-C6-C7 60°; C4-C6-C7-N8 61°; C6-C7-N8-H22 -83°	1.46
4	C1-S2-C3-C4 97°; S2-C3-C4-C5 -66°; C3-C4-C6-C7 51°; C4-C6-C7-N8 53°; C6-C7-N8-H22 63°	1.72
5	C1-S2-C3-C4 73°; S2-C3-C4-C5 67°; C3-C4-C6-C7 61°; C4-C6-C7-N8 57°; C6-C7-N8-H22 172°	1.91

## CCO[C@@H](Cc1cnn(/C=N/O)n1)[C@]1(F)CC[C@@H]2CCC[C@@]21NO

conformer	shape	ΔE (kJ/mol)
1	C1-C2-O3-C4 -176°; C2-O3-C4-C5 106°; O3-C4-C5-C6 -57°; C4-C5-C6-C7 98°; N8-N9-C10-N11 -179°; hydrogen bond O24-H···O3 1.81 Å	0.00
2	C1-C2-O3-C4 -177°; C2-O3-C4-C5 116°; O3-C4-C5-C6 -61°; C4-C5-C6-C7 109°; N8-N9-C10-N11 -177°	2.60
3	C1-C2-O3-C4 79°; C2-O3-C4-C5 81°; O3-C4-C5-C6 -152°; C4-C5-C6-C7 -135°; N8-N9-C10-N11 -1°; hydrogen bond O24-H···O3 1.78 Å	9.54
4	C1-C2-O3-C4 -176°; C2-O3-C4-C5 95°; O3-C4-C5-C6 -162°; C4-C5-C6-C7 -145°; N8-N9-C10-N11 0°	13.24
5	C1-C2-O3-C4 163°; C2-O3-C4-C5 84°; O3-C4-C5-C6 -75°; C4-C5-C6-C7 -61°; N8-N9-C10-N11 3°; hydrogen bond N23-H···O3 2.13 Å	13.66

## CCO[C@@H](Cc1cnn(/C=N/O)n1)[C@]1(F)CC[C@H]2CCC[C@@]21NO

conformer	shape	ΔE (kJ/mol)
1	C1-C2-O3-C4 -178°; C2-O3-C4-C5 128°; O3-C4-C5-C6 -61°; C4-C5-C6-C7 80°; N8-N9-C10-N11 180°	0.00
2	C1-C2-O3-C4 86°; C2-O3-C4-C5 98°; O3-C4-C5-C6 -52°; C4-C5-C6-C7 93°; N8-N9-C10-N11 0°	0.15
3	C1-C2-O3-C4 -179°; C2-O3-C4-C5 87°; O3-C4-C5-C6 -168°; C4-C5-C6-C7 74°; N8-N9-C10-N11 1°	2.20
4	C1-C2-O3-C4 -177°; C2-O3-C4-C5 126°; O3-C4-C5-C6 -60°; C4-C5-C6-C7 85°; N8-N9-C10-N11 -178°	6.62
5	C1-C2-O3-C4 -178°; C2-O3-C4-C5 76°; O3-C4-C5-C6 31°; C4-C5-C6-C7 80°; N8-N9-C10-N11 -176°	9.88

## CCO[C@@H](Cc1cnn(/C=N/O)n1)[C@]1(F)CC[C@H]2CCC[C@]21NO

conformer	shape	ΔE (kJ/mol)
1	C1-C2-O3-C4 177°; C2-O3-C4-C5 100°; O3-C4-C5-C6 -54°; C4-C5-C6-C7 92°; N8-N9-C10-N11 -3°	0.00
2	C1-C2-O3-C4 -81°; C2-O3-C4-C5 131°; O3-C4-C5-C6 -68°; C4-C5-C6-C7 -80°; N8-N9-C10-N11 2°; hydrogen bond O24-H···O3 1.88 Å	0.28
3	C1-C2-O3-C4 -178°; C2-O3-C4-C5 119°; O3-C4-C5-C6 -59°; C4-C5-C6-C7 83°; N8-N9-C10-N11 -180°	10.01
4	C1-C2-O3-C4 -74°; C2-O3-C4-C5 115°; O3-C4-C5-C6 46°; C4-C5-C6-C7 -60°; N8-N9-C10-N11 179°; hydrogen bond O24-H···O3 1.82 Å	18.53
5	C1-C2-O3-C4 -178°; C2-O3-C4-C5 129°; O3-C4-C5-C6 61°; C4-C5-C6-C7 -63°; N8-N9-C10-N11 2°	19.27